# Bond strengths of CC(=O)Nc1cccc(C(=O)CC(C)C)c1 (computed, isolated molecules, 298.15 K, machine-learned potential, ±0.6 kcal/mol)

bond	radicals formed	bond dissociation enthalpy (kcal/mol)
C-C	methyl radical, [CH3] + CC(C)CC(=O)c1cccc(N[C]=O)c1	88.2
C-N	acetyl radical, C[C]=O + CC(C)CC(=O)c1cccc([NH])c1	83.7
C-N	CC([NH])=O + CC(C)CC(=O)c1c[c]ccc1	110.3
C-C	CC(=O)Nc1c[c]ccc1 + CC(C)C[C]=O	98.3
C-C	CC(=O)Nc1cccc([C]=O)c1 + [CH2]C(C)C	85.0
C-C	[CH2]C(=O)c1cccc(NC(C)=O)c1 + isopropyl radical, C[CH]C	82.6
C-C	C[CH]CC(=O)c1cccc(NC(C)=O)c1 + methyl radical, [CH3]	88.3
C-H	[CH2]C(=O)Nc1cccc(C(=O)CC(C)C)c1 + hydrogen atom, [H]	98.1
N-H	CC(=O)[N]c1cccc(C(=O)CC(C)C)c1 + hydrogen atom, [H]	97.3
C-H	CC(=O)Nc1[c]ccc(C(=O)CC(C)C)c1 + hydrogen atom, [H]	113.6
C-H	CC(=O)Nc1c[c]cc(C(=O)CC(C)C)c1 + hydrogen atom, [H]	112.7
C-H	CC(=O)Nc1cc[c]c(C(=O)CC(C)C)c1 + hydrogen atom, [H]	112.5
C-H	CC(=O)Nc1cccc(C(=O)[CH]C(C)C)c1 + hydrogen atom, [H]	92.0
C-H	C[C](C)CC(=O)c1cccc(NC(C)=O)c1 + hydrogen atom, [H]	96.7
C-H	[CH2]C(C)CC(=O)c1cccc(NC(C)=O)c1 + hydrogen atom, [H]	101.7
C-H	CC(=O)Nc1[c]c(C(=O)CC(C)C)ccc1 + hydrogen atom, [H]	112.0